## Heats of reaction, computed (isolated molecules, 298.15 K, machine-learned potential, ±0.7 kcal/mol)

reaction,type,ΔH (kcal/mol)
COC(CC#N)(CCC(C)=O)OC + O (water) ⇌ COC(CC#N)(CCC(C)(O)O)OC,hydration of the carbonyl group,-6.2
CC(CO)Cc1ccccc1 + ClCl (chlorine) ⇌ CC(CO)Cc1ccccc1Cl + Cl (hydrogen chloride),chlorination of the aromatic ring,-30.4